Torsional profiles of O=C1C=CC(=O)C(Cc2ccccc2)=C1, computed (gas phase, the rest relaxed at each angle, atoms numbered as in the SMILES, hydrogens last, from a machine-learned potential, ±0.4 kJ/mol):

| C7-C8-C9-C10 angle (degrees) | relative energy (kJ/mol) |
| --- | --- |
| 0 | 7.1 |
| 30 | 4.0 |
| 60 | 0.8 |
| 90 | 0.1 |
| 120 | 0.8 |
| 150 | 3.8 |
| 180 | 7.0 |
| 210 | 3.8 |
| 240 | 0.8 |
| 270 | 0.1 |
| 300 | 0.8 |
| 330 | 4.0 |